**Geometry, calculated (gas phase, Å, at the energy minimum)**

O=C(Oc1ccccc1)c1oc(/N=N\c2cnccn2)nc1Cl, C14H8ClN5O3

31
C14H8ClN5O3
H -4.802 -3.912 -1.505
N -2.114 -2.005 -2.123
C 1.020 0.290 1.293
N -3.253 -4.493 -2.739
H 3.389 2.821 0.430
H -1.586 -4.780 -3.941
C 0.770 -0.817 0.372
C 2.928 4.441 1.787
N -0.288 -2.521 -3.545
C -3.294 -2.377 -1.634
H -0.395 2.554 2.390
C 0.527 3.091 2.228
C 1.481 2.591 1.356
O 1.032 0.166 2.486
C -2.088 -4.110 -3.257
H 3.858 4.963 1.613
H 2.185 5.890 3.184
C 1.988 4.961 2.669
H -3.810 -1.671 -0.999
C 0.792 4.286 2.887
C 0.500 -2.139 0.569
O 1.233 1.435 0.610
H 0.059 4.688 3.572
N 0.322 -2.769 -0.638
N 0.592 -1.921 -2.899
O 0.785 -0.613 -0.986
Cl 0.377 -2.980 2.029
C 0.482 -1.807 -1.494
C 2.677 3.245 1.123
C -3.849 -3.621 -1.925
C -1.520 -2.888 -2.914

Rotational constants (GHz): 0.520, 0.111, 0.106

CO[C@H](O)C(=O)OCC(=O)O, C5H8O6

19
C5H8O6
H -0.180 -1.708 1.960
O -0.136 0.622 -0.827
C 0.840 -0.346 1.106
O -2.518 1.763 -0.112
O 0.449 -1.033 2.243
H 3.876 -1.352 0.551
C -0.297 -0.331 0.095
O -1.207 -1.117 0.121
O -3.387 1.329 -2.142
H -1.416 -0.310 -2.170
C -1.168 0.680 -1.795
C -2.411 1.318 -1.218
H 3.009 -1.484 2.098
H 1.107 0.669 1.411
O 1.904 -0.946 0.426
C 3.107 -0.912 1.177
H 3.379 0.119 1.418
H -4.156 1.745 -1.732
H -0.794 1.295 -2.609

Rotational constants (GHz): 2.908, 0.529, 0.496